**Tautomers, calculated (isolated molecules, 298.15 K, ±3 kJ/mol)**

tautomer A: tautomer B, ΔH (A to B) (kJ/mol), ΔG (A to B) (kJ/mol)
CSc1ccc2cccc(NC(C)=O)c2c1: CSc1ccc2cccc(N=C(C)O)c2c1, 33.0, 33.5
CSc1ccc2cccc(NC(C)=O)c2c1: C=C(O)Nc1cccc2ccc(SC)cc12, 93.6, 95.6
CSc1cccc2ccc(C(N)=O)cc12: CSc1cccc2ccc(C(=N)O)cc12, 49.3, 50.6
CSc1cccc2ccc(O)cc12: CSc1cccc2c1CC(=O)C=C2, 41.0, 37.7
CSc1cccc2ccc(OC(C)=O)cc12: C=C(O)Oc1ccc2cccc(SC)c2c1, 103.5, 105.1
Cc1cccc2ccc(C(N)=O)cc12: C=c1cccc2ccc(=C(N)O)cc12, 219.6, 218.3
Cc1cccc2ccc(C(N)=O)cc12: C=c1cccc2c1=CC(C(N)=O)C=C2, 186.4, 184.3
Cc1cccc2ccc(C(N)=O)cc12: Cc1cccc2ccc(C(=N)O)cc12, 46.3, 47.4
Cc1cccc2ccc(C(N)=O)cc12: C=c1cccc2c1=CC(C(=N)O)C=C2, 236.5, 235.8
Cc1cccc2ccc(C=O)cc12: C=c1cccc2c1=CC(C=O)C=C2, 201.3, 198.4
Cc1cccc2ccc(C=O)cc12: C=c1cccc2ccc(=CO)cc12, 175.0, 174.1
FC(F)(F)c1cccc2ccc(S)cc12: FC(F)(F)c1cccc2c1CC(=S)C=C2, 69.3, 69.2
Fc1cccc2ccc(S)cc12: Fc1cccc2c1CC(=S)C=C2, 65.4, 65.5
N#Cc1ccc2cccc(C(N)=O)c2c1: N#Cc1ccc2cccc(C(=N)O)c2c1, 50.6, 51.8
N#Cc1cccc2ccc(O)cc12: N#Cc1cccc2c1CC(=O)C=C2, 44.9, 41.8
NC(=O)c1ccc2cccc(Br)c2c1: N=C(O)c1ccc2cccc(Br)c2c1, 49.3, 50.7
NC(=O)c1ccc2cccc(C(=O)O)c2c1: N=C(O)c1ccc2cccc(C(=O)O)c2c1, 50.9, 52.4